## Calculated bond strengths (gas phase, 298.15 K, from a machine-learned potential, ±2 kJ/mol)

### CC(=O)c1cc(C)on1

bond	radicals formed	bond dissociation enthalpy (kJ/mol)
C-C	methyl radical ([CH3]) + Cc1cc([C]=O)no1	371.8
C-H	[CH2]c1cc(C(C)=O)no1 + hydrogen atom ([H])	378.7
C-H	[CH2]C(=O)c1cc(C)on1 + hydrogen atom ([H])	401.0
C-C	acetyl radical (C[C]=O) + Cc1c[c]no1	425.8
C-C	CC(=O)c1c[c]on1 + methyl radical ([CH3])	475.2
C-H	CC(=O)c1[c]c(C)on1 + hydrogen atom ([H])	513.5

### CSc1cccc(S(=O)(=O)NCC(C)=O)c1

bond	radicals formed	bond dissociation enthalpy (kJ/mol)
C-S	methyl radical ([CH3]) + CC(=O)CNS(=O)(=O)c1cccc([S])c1	287.7
N-S	CSc1cccc([S](=O)=O)c1 + CC(=O)C[NH]	315.3
C-C	[CH2]NS(=O)(=O)c1cccc(SC)c1 + acetyl radical (C[C]=O)	336.0
C-H	CSc1cccc(S(=O)(=O)N[CH]C(C)=O)c1 + hydrogen atom ([H])	348.4
C-N	CSc1cccc(S([NH])(=O)=O)c1 + [CH2]C(C)=O	357.0
C-S	CSc1c[c]ccc1 + CC(=O)CN[S](=O)=O	361.0
C-C	CSc1cccc(S(=O)(=O)NC[C]=O)c1 + methyl radical ([CH3])	364.9
C-S	C[S] + CC(=O)CNS(=O)(=O)c1c[c]ccc1	365.8
C-H	[CH2]Sc1cccc(S(=O)(=O)NCC(C)=O)c1 + hydrogen atom ([H])	394.2
C-H	[CH2]C(=O)CNS(=O)(=O)c1cccc(SC)c1 + hydrogen atom ([H])	407.0
N-H	CSc1cccc(S(=O)(=O)[N]CC(C)=O)c1 + hydrogen atom ([H])	433.3
C-H	CSc1c[c]cc(S(=O)(=O)NCC(C)=O)c1 + hydrogen atom ([H])	473.6
C-H	CSc1[c]c(S(=O)(=O)NCC(C)=O)ccc1 + hydrogen atom ([H])	473.9
C-H	CSc1[c]ccc(S(=O)(=O)NCC(C)=O)c1 + hydrogen atom ([H])	475.5
C-H	CSc1cc[c]c(S(=O)(=O)NCC(C)=O)c1 + hydrogen atom ([H])	483.3

### CCCC(C(=O)O)C(=O)NCNC(C)=O

bond	radicals formed	bond dissociation enthalpy (kJ/mol)
C-C	CCC[CH]C(=O)O + CC(=O)NCN[C]=O	340.7
C-C	[CH2]CC + CC(=O)NCNC(=O)[CH]C(=O)O	341.7
C-C	CCC[CH]C(=O)NCNC(C)=O + O=[C]O	357.5
C-H	CCC[C](C(=O)O)C(=O)NCNC(C)=O + hydrogen atom ([H])	370.2
C-C	CCCC(C(=O)O)C(=O)NCN[C]=O + methyl radical ([CH3])	375.3
C-C	ethyl radical ([CH2]C) + [CH2]C(C(=O)O)C(=O)NCNC(C)=O	376.7
C-C	methyl radical ([CH3]) + [CH2]CC(C(=O)O)C(=O)NCNC(C)=O	376.9
C-N	[CH2]NC(=O)C(CCC)C(=O)O + CC([NH])=O	389.7
C-H	CCCC(C(=O)O)C(=O)N[CH]NC(C)=O + hydrogen atom ([H])	393.4
C-N	CCCC(C([NH])=O)C(=O)O + [CH2]NC(C)=O	402.2
C-H	C[CH]CC(C(=O)O)C(=O)NCNC(C)=O + hydrogen atom ([H])	412.9
C-H	[CH2]C(=O)NCNC(=O)C(CCC)C(=O)O + hydrogen atom ([H])	414.3
C-H	CC[CH]C(C(=O)O)C(=O)NCNC(C)=O + hydrogen atom ([H])	414.4
C-N	CCCC(C(=O)O)C(=O)NC[NH] + acetyl radical (C[C]=O)	418.0
C-H	[CH2]CCC(C(=O)O)C(=O)NCNC(C)=O + hydrogen atom ([H])	424.4
C-N	CCCC([C]=O)C(=O)O + CC(=O)NC[NH]	426.8
N-H	CCCC(C(=O)O)C(=O)NC[N]C(C)=O + hydrogen atom ([H])	459.7
C-O	CCCC([C]=O)C(=O)NCNC(C)=O + hydroxyl radical ([OH])	460.3
O-H	CCCC(C([O])=O)C(=O)NCNC(C)=O + hydrogen atom ([H])	466.0
N-H	CCCC(C(=O)O)C(=O)[N]CNC(C)=O + hydrogen atom ([H])	470.5

### NC(=O)C1CN1OC(F)(F)F

bond	radicals formed	bond dissociation enthalpy (kJ/mol)
N-O	NC(=O)C1C[N]1 + [O]C(F)(F)F	262.3
C-O	NC(=O)C1CN1[O] + F[C](F)F	353.2
C-C	N[C]=O + FC(F)(F)ON1[CH]C1	394.4
C-N	amino radical ([NH2]) + O=[C]C1CN1OC(F)(F)F	429.5
C-H	NC(=O)[C]1CN1OC(F)(F)F + hydrogen atom ([H])	438.4
C-H	NC(=O)C1[CH]N1OC(F)(F)F + hydrogen atom ([H])	444.3
N-H	[NH]C(=O)C1CN1OC(F)(F)F + hydrogen atom ([H])	478.3
C-F	NC(=O)C1CN1O[C](F)F + fluorine atom ([F])	535.4

### NC(=O)c1nc(C(=O)O)cs1

bond	radicals formed	bond dissociation enthalpy (kJ/mol)
C-C	N[C]=O + O=C(O)c1cs[c]n1	431.2
C-N	amino radical ([NH2]) + O=[C]c1nc(C(=O)O)cs1	434.6
C-C	NC(=O)c1n[c]cs1 + O=[C]O	446.9
C-O	NC(=O)c1nc([C]=O)cs1 + hydroxyl radical ([OH])	458.4
O-H	NC(=O)c1nc(C([O])=O)cs1 + hydrogen atom ([H])	461.6
N-H	[NH]C(=O)c1nc(C(=O)O)cs1 + hydrogen atom ([H])	488.4
C-H	NC(=O)c1nc(C(=O)O)[c]s1 + hydrogen atom ([H])	501.5

### C#CCC=CC1CC1B(O)O

bond	radicals formed	bond dissociation enthalpy (kJ/mol)
C-H	C#C[CH]C=CC1CC1B(O)O + hydrogen atom ([H])	321.9
C-C	C#C[CH2] + [CH]=CC1CC1B(O)O	381.6
C-H	C#CCC=C[C]1CC1B(O)O + hydrogen atom ([H])	401.6
C-H	C#CCC=CC1C[C]1B(O)O + hydrogen atom ([H])	430.8
C-H	C#CCC=[C]C1CC1B(O)O + hydrogen atom ([H])	451.1
C-H	C#CCC=CC1[CH]C1B(O)O + hydrogen atom ([H])	456.4
C-C	[C]#C + [CH2]C=CC1CC1B(O)O	459.5
C-H	C#CC[C]=CC1CC1B(O)O + hydrogen atom ([H])	462.8
C-C	[CH]=CCC#C + OB(O)C1[CH]C1	466.2
C-B	C#CCC=CC1[CH]C1 + O[B]O	475.7
O-H	C#CCC=CC1CC1B([O])O + hydrogen atom ([H])	482.6
C-H	[C]#CCC=CC1CC1B(O)O + hydrogen atom ([H])	561.2
B-O	C#CCC=CC1CC1[B]O + hydroxyl radical ([OH])	625.3

### CSCc1c(Oc2nnnn2B(O)O)ccc2conc12

bond	radicals formed	bond dissociation enthalpy (kJ/mol)
C-S	C[S] + [CH2]c1c(Oc2nnnn2B(O)O)ccc2conc12	252.2
C-S	methyl radical ([CH3]) + OB(O)n1nnnc1Oc1ccc2conc2c1C[S]	320.4
C-O	CSCc1[c]ccc2conc12 + [O]c1nnnn1B(O)O	350.0
C-O	CSCc1c([O])ccc2conc12 + OB(O)n1[c]nnn1	353.8
C-H	CS[CH]c1c(Oc2nnnn2B(O)O)ccc2conc12 + hydrogen atom ([H])	362.6
C-H	[CH2]SCc1c(Oc2nnnn2B(O)O)ccc2conc12 + hydrogen atom ([H])	397.8
C-C	[CH2]SC + OB(O)n1nnnc1Oc1[c]c2nocc2cc1	435.3
C-H	CSCc1c(Oc2nnnn2B(O)O)c[c]c2conc12 + hydrogen atom ([H])	477.9
C-H	CSCc1c(Oc2nnnn2B(O)O)[c]cc2conc12 + hydrogen atom ([H])	478.4
C-H	CSCc1c(Oc2nnnn2B(O)O)ccc2[c]onc12 + hydrogen atom ([H])	499.1
O-H	CSCc1c(Oc2nnnn2B([O])O)ccc2conc12 + hydrogen atom ([H])	507.5
B-N	CSCc1c(OC2=NN=N[N]2)ccc2conc12 + O[B]O	524.6
B-O	CSCc1c(Oc2nnnn2[B]O)ccc2conc12 + hydroxyl radical ([OH])	636.8